**Reaction thermochemistry (calculated, isolated molecules, 298.15 K, ±2 kJ/mol)**

reaction: ΔH (kJ/mol) | Gibbs energy of reaction (kJ/mol)
- O=C(CO)NCBr + C -> CC(=O)NCBr + CO: 23.9 | 12.6
- O=C(CO)NCBr + Cl -> O=C(CO)NCCl + Br: 8.6 | 8.1
- O=C(CO)NCF + ClCl -> O=C(CO)NC(F)Cl + Cl: -120.3 | -120.1
- O=C(CO)NCF -> O=CC(=O)NCF + [H][H]: 89.4 | 53.8
- O=C(CO)NCS + ClCl -> O=C(CO)NC(S)Cl + Cl: -110.0 | -108.0
- O=C(CO)NCS + C -> CCO + O=CNCS: 39.4 | 31.2
- O=C(CS)NCBr + O -> NCBr + O=C(O)CS: 17.2 | 10.2
- O=C(CS)NCBr + N -> NCNC(=O)CS + Br: 6.1 | 8.7
- O=C(CS)NCC1CC1 + C -> CCS + O=CNCC1CC1: 37.0 | 27.0
- O=C(CS)NCC1CC1 + ClCl -> O=C(NCC1CC1)C(S)Cl + Cl: -105.5 | -103.4
- O=C(CS)NCCCO + C -> CCS + O=CNCCCO: 51.8 | 37.3
- O=C(CS)NCCCO + O -> NCCCO + O=C(O)CS: 45.4 | 34.8
- O=C(CS)NCCO -> C=CNC(=O)CS + O: 30.2 | -18.6
- O=C(CS)NCCO + O -> NCCO + O=C(O)CS: 36.0 | 27.5
- O=C(CS)NCCl + O -> O=C(CS)NCO + Cl: 3.4 | 7.3
- O=C(CS)NCCl + C -> CCS + O=CNCCl: 40.5 | 31.4